Geometry and vibrations, computed (isolated molecules, Å, at the energy minimum):

**C#Cc1cc(NO)ccc1/N=C/[C@H]1CCCS1, C13H14N2OS**

31
C#Cc1cc(NO)ccc1/N=C/[C@H]1CCCS1 C13H14N2OS
C 2.3961 1.2439 -0.3981
C 1.4681 0.7775 -1.0150
C 0.3851 0.2379 -1.7799
C 0.2119 0.6807 -3.1000
C -0.8016 0.1599 -3.8852
N -1.0708 0.6431 -5.1878
O 0.0850 1.2193 -5.7832
C -1.6388 -0.8313 -3.3654
C -1.4583 -1.2848 -2.0726
C -0.4662 -0.7449 -1.2525
N -0.3167 -1.2686 0.0477
C -0.3167 -0.4464 1.0181
C -0.0857 -0.9007 2.4171
C 1.0974 -0.1787 3.0659
C 0.8681 -0.2137 4.5695
C -0.5560 0.2791 4.7828
S -1.5409 -0.4828 3.4517
H 3.2136 1.6526 0.1419
H 0.8849 1.4201 -3.5034
H -1.3280 -0.1252 -5.7945
H -0.1997 2.1147 -5.9787
H -2.4272 -1.2474 -3.9795
H -2.0881 -2.0654 -1.6706
H -0.4840 0.6259 0.8804
H 0.0567 -1.9793 2.4195
H 1.1152 0.8584 2.7210
H 2.0345 -0.6472 2.7664
H 0.9614 -1.2376 4.9339
H 1.5857 0.4062 5.1070
H -0.9719 -0.0286 5.7391
H -0.6134 1.3634 4.7044

Frequencies (harmonic, cm-1): 27, 37, 46, 68, 91, 105, 128, 130, 169, 219, 232, 264, 311, 340, 358, 370, 409, 427, 452, 494, 496, 514, 538, 582, 602, 607, 624, 656, 700, 705, 726, 751, 794, 840, 861, 867, 901, 911, 917, 964, 970, 984, 1000, 1036, 1049, 1062, 1119, 1126, 1147, 1174, 1198, 1224, 1239, 1256, 1269, 1283, 1297, 1304, 1333, 1349, 1370, 1389, 1392, 1432, 1486, 1490, 1503, 1506, 1525, 1615, 1662, 1704, 2158, 3036, 3048, 3050, 3066, 3092, 3101, 3108, 3128, 3175, 3206, 3231, 3460, 3520, 3828
Zero-point energy: 154.3 kcal/mol
Entropy at 298.15 K (vibrations below 60 cm^-1 counted as 60): 544.1 J/(mol K)
Rotational constants (GHz): 1.122, 0.175, 0.159

**C#Cc1cc(NO)ccc1/N=C\[C@H]1CCCS1, C13H14N2OS**

31
C#Cc1cc(NO)ccc1/N=C\[C@H]1CCCS1 C13H14N2OS
C -2.0666 2.4627 0.7502
C -1.6568 1.3660 1.0468
C -1.1870 0.0610 1.3928
C -2.0935 -1.0014 1.4643
C -1.6651 -2.2808 1.7905
N -2.6349 -3.3013 1.9479
O -2.0947 -4.5801 1.6247
C -0.3143 -2.5083 2.0433
C 0.5874 -1.4562 1.9817
C 0.1739 -0.1681 1.6500
N 1.1073 0.8883 1.6710
C 1.5502 1.3706 0.5814
C 1.2363 0.9323 -0.8164
C 0.7865 2.0877 -1.7106
C 1.1169 1.6875 -3.1411
C 2.5722 1.2421 -3.1260
S 2.7807 0.2987 -1.5793
H -2.4275 3.4302 0.5033
H -3.1397 -0.8075 1.2655
H -3.3909 -3.1598 1.2899
H -2.2544 -5.0859 2.4245
H 0.0241 -3.5041 2.2821
H 1.6343 -1.6250 2.1907
H 2.2684 2.1860 0.6576
H 0.4967 0.1338 -0.8114
H 1.3471 2.9874 -1.4432
H -0.2725 2.2893 -1.5570
H 0.4808 0.8555 -3.4468
H 0.9630 2.5087 -3.8412
H 2.8252 0.5944 -3.9617
H 3.2468 2.0965 -3.1232

Frequencies (harmonic, cm-1): 27, 32, 51, 60, 77, 96, 120, 134, 158, 226, 242, 305, 328, 338, 360, 372, 406, 437, 443, 486, 503, 524, 562, 584, 616, 628, 646, 656, 700, 718, 742, 744, 784, 839, 858, 864, 891, 911, 916, 949, 962, 969, 990, 1034, 1052, 1063, 1104, 1120, 1132, 1175, 1193, 1219, 1231, 1268, 1272, 1296, 1306, 1308, 1313, 1350, 1371, 1384, 1411, 1425, 1488, 1490, 1502, 1507, 1525, 1624, 1656, 1710, 2161, 3034, 3050, 3066, 3091, 3101, 3105, 3113, 3128, 3179, 3197, 3226, 3460, 3517, 3829
Zero-point energy: 154.4 kcal/mol
Entropy at 298.15 K (vibrations below 60 cm^-1 counted as 60): 545.0 J/(mol K)
Rotational constants (GHz): 0.703, 0.236, 0.212

**Nc1ccc(CC(=O)NC[C@H]2CO2)cc1, C11H14N2O2**

29
Nc1ccc(CC(=O)NC[C@H]2CO2)cc1 C11H14N2O2
N 0.0330 3.8618 -1.3301
C 0.4564 2.5339 -1.2368
C 1.4366 2.1644 -0.3115
C 1.8107 0.8364 -0.1721
C 1.2224 -0.1630 -0.9492
C 1.5696 -1.6119 -0.7134
C 0.9925 -2.0385 0.6256
O 1.6622 -2.0784 1.6423
N -0.3394 -2.3209 0.5957
C -1.1215 -2.4075 1.8045
C -2.0709 -1.2435 1.9332
C -1.7735 0.0779 1.3913
O -2.6771 -0.8118 0.7111
C 0.2482 0.2119 -1.8703
C -0.1345 1.5402 -2.0163
H 0.7231 4.5360 -1.0445
H -0.3682 4.1061 -2.2199
H 1.9015 2.9237 0.3045
H 2.5584 0.5650 0.5619
H 1.1669 -2.2298 -1.5164
H 2.6457 -1.7592 -0.6618
H -0.8485 -2.0823 -0.2398
H -1.6961 -3.3351 1.8123
H -0.4285 -2.4272 2.6440
H -2.7619 -1.3091 2.7667
H -2.2473 0.9452 1.8309
H -0.8355 0.2520 0.8791
H -0.2250 -0.5423 -2.4869
H -0.8996 1.8060 -2.7342

Frequencies (harmonic, cm-1): 24, 40, 41, 57, 91, 122, 167, 246, 268, 277, 293, 345, 369, 395, 416, 424, 463, 518, 547, 611, 629, 647, 656, 710, 740, 781, 820, 831, 840, 851, 868, 887, 945, 953, 967, 976, 1010, 1034, 1066, 1089, 1118, 1128, 1145, 1166, 1176, 1186, 1200, 1226, 1262, 1291, 1301, 1306, 1311, 1344, 1359, 1396, 1442, 1472, 1485, 1495, 1535, 1552, 1561, 1632, 1657, 1674, 1752, 3050, 3063, 3120, 3120, 3129, 3138, 3164, 3170, 3183, 3188, 3218, 3567, 3609, 3670
Zero-point energy: 150.9 kcal/mol
Entropy at 298.15 K (vibrations below 60 cm^-1 counted as 60): 498.6 J/(mol K)
Rotational constants (GHz): 0.896, 0.439, 0.351

**Cc1ccc(/C=C(\F)C2CC2)cc1, C12H13F**

26
Cc1ccc(/C=C(\F)C2CC2)cc1 C12H13F
C 3.5023 -1.8839 -2.6076
C 2.3742 -1.3921 -1.7465
C 1.0733 -1.8558 -1.9265
C 0.0325 -1.3787 -1.1417
C 0.2498 -0.4212 -0.1448
C -0.9081 0.0242 0.6308
C -0.9843 0.9197 1.6178
F 0.1282 1.5442 2.0712
C -2.1866 1.3747 2.3301
C -3.5352 1.3056 1.6797
C -2.8700 2.6383 1.8640
C 1.5594 0.0432 0.0381
C 2.5938 -0.4385 -0.7519
H 4.4270 -1.9570 -2.0373
H 3.2788 -2.8643 -3.0241
H 3.6822 -1.2022 -3.4400
H 0.8712 -2.5999 -2.6864
H -0.9699 -1.7556 -1.2997
H -1.8515 -0.4364 0.3704
H -2.1534 1.2273 3.4015
H -4.3749 1.0634 2.3119
H -3.5919 0.9151 0.6757
H -3.2539 3.3064 2.6187
H -2.4620 3.1143 0.9857
H 1.7712 0.7761 0.7995
H 3.5977 -0.0671 -0.5885

Frequencies (harmonic, cm-1): 5, 30, 54, 72, 110, 153, 208, 253, 273, 363, 371, 411, 415, 482, 524, 576, 644, 652, 726, 773, 794, 820, 839, 850, 852, 856, 879, 940, 959, 966, 990, 1010, 1040, 1056, 1064, 1081, 1090, 1130, 1138, 1180, 1203, 1209, 1226, 1246, 1250, 1314, 1342, 1359, 1417, 1424, 1446, 1473, 1496, 1501, 1516, 1554, 1613, 1663, 1740, 3038, 3104, 3127, 3152, 3157, 3162, 3166, 3171, 3183, 3189, 3236, 3240, 3253
Zero-point energy: 135.5 kcal/mol
Entropy at 298.15 K (vibrations below 60 cm^-1 counted as 60): 465.8 J/(mol K)
Rotational constants (GHz): 2.507, 0.344, 0.311